## Geometry (computed, gas phase, Å, at the energy minimum)

### OB(O)[C@H]1NC[C@H]2CC[C@H](CSc3ccccc3)CN[C@@H]21, C15H23BN2O2S

Rotational constants (GHz): 0.701, 0.120, 0.112

44
OB(O)[C@H]1NC[C@H]2CC[C@H](CSc3ccccc3)CN[C@@H]21 C15H23BN2O2S
H -0.346 -2.148 -4.029
C 0.510 -1.540 -4.287
H -0.807 1.934 1.144
H -0.841 3.061 3.129
H 0.607 2.263 3.730
C -0.354 2.093 3.245
H -2.709 0.149 5.561
C 1.521 0.092 0.431
H -0.579 0.612 4.606
H 2.462 0.299 -0.083
C -0.006 0.915 -1.431
C 2.716 0.033 -4.913
O -3.120 -1.857 3.162
C 0.547 -0.208 -3.878
C 0.471 -0.289 -0.626
B -2.729 -0.763 3.875
C -0.681 -1.122 -0.064
N -1.581 -0.392 0.822
N -1.202 1.234 4.100
C 1.225 1.279 1.359
H -0.761 1.478 -0.884
H 3.569 0.649 -5.159
H -3.608 -2.483 3.702
C -0.953 0.053 2.055
H -0.236 -1.993 0.441
H 1.484 2.212 0.855
H -0.263 -0.711 2.456
H 0.989 -0.957 -1.322
H 1.528 -3.112 -5.331
H 1.673 1.620 -3.909
C -0.210 1.384 1.874
C 1.567 -2.079 -5.015
H 0.824 1.586 -1.655
C -1.963 0.406 3.148
H -2.347 -1.010 1.059
S -0.825 0.475 -2.990
H -1.277 -1.493 -0.898
C 1.654 0.579 -4.203
H -2.715 1.056 2.679
H 1.700 -0.798 1.039
H 3.497 -1.718 -5.883
C 2.673 -1.297 -5.323
H 1.909 1.201 2.210
O -3.014 -0.692 5.204

### OB(O)[C@H]1NC[C@H]2CC[C@@H](CSc3ccccc3)CN[C@H]21, C15H23BN2O2S

Rotational constants (GHz): 0.484, 0.151, 0.143

44
OB(O)[C@H]1NC[C@H]2CC[C@@H](CSc3ccccc3)CN[C@H]21 C15H23BN2O2S
H -0.640 0.010 -2.901
H -2.162 -0.094 4.113
H 1.350 -0.851 0.146
H -0.806 0.204 0.688
H 0.674 1.284 -0.468
S -3.296 1.166 1.774
H -0.325 -1.805 -2.022
O 1.957 -3.703 -1.790
H 0.802 3.636 2.790
C -2.803 -0.419 1.034
C -1.831 1.499 2.714
H -2.320 1.384 -0.866
C -0.649 0.700 -2.053
C -1.501 0.710 3.817
C 0.496 2.015 4.164
H -0.749 1.694 -2.492
C -1.577 -0.336 0.132
C 1.850 1.046 -2.281
H -0.086 0.345 5.383
H -2.639 -0.108 -1.718
H 1.533 1.750 -3.050
H 2.656 1.509 -1.708
C 1.089 -0.831 -0.914
C -0.337 0.962 4.532
N 0.047 -1.848 -1.081
H -2.637 -1.134 1.842
H 1.398 2.213 4.724
H -1.256 3.162 1.492
H -1.865 -2.384 -0.495
H 3.985 -2.001 -3.470
C -1.055 -1.749 -0.126
C 0.161 2.815 3.077
O 3.605 -2.838 -3.194
C -1.873 0.431 -1.153
C 0.701 0.630 -1.342
C 2.350 -1.143 -1.764
H -3.678 -0.752 0.473
H -0.722 -2.177 0.824
H 1.187 -3.366 -1.296
H 1.745 -0.489 -3.607
N 2.379 -0.179 -2.878
C -0.997 2.555 2.349
H 3.210 -0.878 -1.135
B 2.631 -2.634 -2.262

### OB(O)[C@H]1NCCCC[C@@H]1OC(F)(F)F, C7H13BF3NO3

Rotational constants (GHz): 0.690, 0.492, 0.351

28
OB(O)[C@H]1NCCCC[C@@H]1OC(F)(F)F C7H13BF3NO3
H -1.518 -0.859 -2.491
H -0.807 -2.040 0.228
F 1.957 0.064 2.703
H 1.241 -1.679 -1.494
C 0.793 0.432 0.215
C -1.461 -1.504 -0.461
H -0.589 3.654 1.904
H 0.119 1.157 -1.676
H -2.911 1.332 1.240
H -2.410 -2.042 -0.492
C 0.566 -0.954 -1.948
H 1.332 1.309 0.571
H -0.515 -0.130 1.775
H -0.896 -2.481 -2.286
H -1.967 0.444 -0.678
F 3.003 -1.666 1.950
F 3.436 0.295 1.166
C 2.456 -0.512 1.599
C -0.608 0.440 0.843
O 1.532 -0.745 0.671
O -0.176 2.851 1.580
N -1.703 -0.167 0.086
B -1.090 1.880 1.314
H 0.847 -0.887 -3.000
O -2.416 2.128 1.468
C 0.829 0.411 -1.308
C -0.864 -1.475 -1.863
H 1.820 0.745 -1.616

### OB(O)[C@H]1NCCc2ncsc2[C@H]1[C@@H](O)c1ccccc1, C14H17BN2O3S

Rotational constants (GHz): 0.355, 0.279, 0.192

38
OB(O)[C@H]1NCCc2ncsc2[C@H]1[C@@H](O)c1ccccc1 C14H17BN2O3S
C 0.868 -2.266 -0.394
H 0.687 -3.310 -3.452
C 0.780 -0.982 -0.869
C -3.556 0.144 -1.867
C 2.028 -1.911 1.860
C 0.983 -2.674 1.046
N 0.837 -3.251 -1.357
H 2.998 -1.987 1.366
C -1.724 2.065 -1.035
H -4.264 -0.606 -2.189
H 0.879 -0.369 2.563
H 1.229 -3.736 1.057
H 2.123 -2.402 2.831
H 0.010 -2.576 1.540
C -0.646 0.449 0.557
C -2.617 -0.165 -0.886
H -0.916 -0.503 1.027
C -3.582 1.415 -2.427
H -2.683 3.366 -2.442
C 0.743 0.299 -0.089
B 2.093 1.886 1.471
C 0.724 -2.728 -2.544
C -2.666 2.376 -2.007
H 0.876 1.139 -0.775
H -1.004 2.806 -0.712
C 1.871 0.401 0.953
H -2.592 -1.157 -0.452
H 2.237 3.756 1.009
O 2.477 2.104 2.755
O -0.527 1.455 1.561
H 2.798 0.132 0.431
H -1.411 1.732 1.816
N 1.776 -0.497 2.108
C -1.696 0.790 -0.467
O 2.015 2.923 0.588
H 2.521 1.244 3.193
S 0.646 -1.017 -2.581
H -4.312 1.657 -3.186

### OB(O)[C@H]1NCCc2ncsc2[C@@H]1[C@H](O)c1ccccc1, C14H17BN2O3S

Rotational constants (GHz): 0.434, 0.214, 0.196

38
OB(O)[C@H]1NCCc2ncsc2[C@@H]1[C@H](O)c1ccccc1 C14H17BN2O3S
H -2.128 3.096 1.444
H -0.376 -1.993 3.240
H -0.764 1.047 -0.933
H 4.920 0.532 -0.918
B -0.886 1.578 1.712
C -4.173 -1.407 -0.792
H 0.851 -1.728 0.278
H -0.081 -0.949 -2.222
C 3.789 1.842 -2.186
O 0.772 -1.916 -0.676
H 0.499 1.472 -2.903
N 0.317 -0.722 1.769
C -0.804 -1.399 2.432
C -0.600 0.098 -0.420
O -1.675 2.401 0.964
H 2.999 -0.951 -0.427
C 2.870 -0.086 -1.060
C 2.540 2.100 -2.745
H 0.926 0.959 0.749
C 1.465 1.270 -2.456
H 2.407 2.943 -3.409
C -0.035 0.467 0.959
H 0.963 -0.418 2.485
C -1.925 -0.606 -0.353
H -1.498 -0.683 2.887
H 4.628 2.484 -2.411
C 0.416 -0.696 -1.281
C -2.354 -1.641 0.435
H -2.290 -2.896 2.109
C 1.617 0.173 -1.606
O -0.709 1.695 3.061
H -5.173 -1.577 -1.159
C 3.950 0.746 -1.347
S -3.177 -0.179 -1.455
C -1.574 -2.332 1.512
H -0.887 -3.050 1.060
H -1.184 2.413 3.481
N -3.635 -2.085 0.179

### OB(O)[C@H]1NCCc2ncsc2[C@@H]1[C@@H](O)c1ccccc1, C14H17BN2O3S

Rotational constants (GHz): 0.376, 0.263, 0.187

38
OB(O)[C@H]1NCCc2ncsc2[C@@H]1[C@@H](O)c1ccccc1 C14H17BN2O3S
B 0.266 -0.471 -3.091
C -1.152 0.114 0.547
C 1.103 0.581 -0.553
C -0.819 -0.377 -1.924
C -2.965 -1.565 -1.353
H 2.714 -1.118 3.494
H 2.420 2.740 0.430
C -0.156 -0.300 -0.508
C -2.806 -1.769 0.155
H -3.550 -0.657 -1.523
H -3.765 -2.039 0.596
H -2.973 1.772 3.018
O 0.815 1.858 -1.128
O 0.890 0.609 -3.633
C -2.549 1.144 2.250
H 0.204 2.325 -0.550
H -1.266 -2.357 -2.198
H 0.175 -1.317 -0.274
H -1.379 0.554 -2.060
N -3.104 0.054 1.813
C 2.652 -0.269 2.828
H 3.651 2.952 2.556
C 2.479 1.898 1.104
H 3.798 1.024 4.104
C 1.849 0.703 0.763
H 1.788 0.126 -1.271
N -1.752 -1.473 -2.139
H 1.475 -1.323 1.392
H -2.116 -2.600 0.332
C 3.175 2.015 2.303
H -3.543 -2.397 -1.760
H 0.726 1.404 -3.115
C -2.323 -0.532 0.844
S -1.028 1.516 1.547
C 1.952 -0.384 1.633
H 1.257 -1.664 -4.245
O 0.594 -1.711 -3.553
C 3.261 0.933 3.171